# Computed electron affinities of radicals (gas phase, 298.15 K, from a machine-learned potential, ±0.8 kcal/mol)

radical                                          anion                                             electron affinity (kcal/mol)
[CH2]C(=O)Nc1cccc(C(N)=O)c1C(=O)NC1CCC1C(=O)O    [CH2-]C(=O)Nc1cccc(C(N)=O)c1C(=O)NC1CCC1C(=O)O    49.7
CC(=O)Nc1cccc(C([NH])=O)c1C(=O)NC1CCC1C(=O)O     CC(=O)Nc1cccc(C([NH-])=O)c1C(=O)NC1CCC1C(=O)O     88.5
CC(=O)Nc1cccc(C(N)=O)c1C(=O)NC1CC[C]1C(=O)O      CC(=O)Nc1cccc(C(N)=O)c1C(=O)NC1CC[C-]1C(=O)O      61.1
CC(=O)Nc1cccc(C(N)=O)c1C(=O)NC1CCC1C([O])=O      CC(=O)Nc1cccc(C(N)=O)c1C(=O)NC1CCC1C(=O)[O-]      98.0
[CH2]C(=O)Nc1cccc(CNC2CCCc3nnccc3C2)c1           [CH2-]C(=O)Nc1cccc(CNC2CCCc3nnccc3C2)c1           54.8
CC(=O)[N]c1cccc(CNC2CCCc3nnccc3C2)c1             CC(=O)[N-]c1cccc(CNC2CCCc3nnccc3C2)c1             69.7
CC(=O)Nc1cccc(C[N]C2CCCc3nnccc3C2)c1             CC(=O)Nc1cccc(C[N-]C2CCCc3nnccc3C2)c1             38.6
[CH2]C(=O)Nc1cccc(CSc2cncc(SC3CC3)c2)n1          [CH2-]C(=O)Nc1cccc(CSc2cncc(SC3CC3)c2)n1          59.1
CC(=O)[N]c1cccc(CSc2cncc(SC3CC3)c2)n1            CC(=O)[N-]c1cccc(CSc2cncc(SC3CC3)c2)n1            77.0
[CH2]C(=O)Nc1cccc2c(NS(=O)(=O)c3ccc[nH]3)cccc12  [CH2-]C(=O)Nc1cccc2c(NS(=O)(=O)c3ccc[nH]3)cccc12  53.6
CC(=O)[N]c1cccc2c(NS(=O)(=O)c3ccc[nH]3)cccc12    CC(=O)[N-]c1cccc2c(NS(=O)(=O)c3ccc[nH]3)cccc12    70.2
CC(=O)Nc1cccc2c([N]S(=O)(=O)c3ccc[nH]3)cccc12    CC(=O)Nc1cccc2c([N-]S(=O)(=O)c3ccc[nH]3)cccc12    78.2
CC(=O)Nc1cccc2c(NS(=O)(=O)C3=CC=C[N]3)cccc12     CC(=O)Nc1cccc2c(NS(=O)(=O)c3ccc[n-]3)cccc12       80.0
[CH2]C(=O)Nc1ccncc1C(=O)OCCn1cc(S(N)(=O)=O)nn1   [CH2-]C(=O)Nc1ccncc1C(=O)OCCn1cc(S(N)(=O)=O)nn1   64.5
CC(=O)[N]c1ccncc1C(=O)OCCn1cc(S(N)(=O)=O)nn1     CC(=O)[N-]c1ccncc1C(=O)OCCn1cc(S(N)(=O)=O)nn1     86.8
CC(=O)Nc1ccncc1C(=O)OCCn1cc(S([NH])(=O)=O)nn1    CC(=O)Nc1ccncc1C(=O)OCCn1cc(S([NH-])(=O)=O)nn1    87.1
[CH2]C(=O)Nc1ccns1                               [CH2-]C(=O)Nc1ccns1                               54.0
CC(=O)[N]c1ccns1                                 CC(=O)[N-]c1ccns1                                 71.9
[CH2]C(=O)Nc1ccoc1S(=O)(=O)Cc1nnno1              [CH2-]C(=O)Nc1ccoc1S(=O)(=O)Cc1nnno1              57.0
CC(=O)[N]c1ccoc1S(=O)(=O)Cc1nnno1                CC(=O)[N-]c1ccoc1S(=O)(=O)Cc1nnno1                82.0
CC(=O)Nc1ccoc1S(=O)(=O)[CH]c1nnno1               CC(=O)Nc1ccoc1S(=O)(=O)[CH-]c1nnno1               87.8